Computed positions (Å), relaxed molecules. Atoms in the order of the SMILES, hydrogens last

**COC[C@@H](OC(C)=O)[C@H]1CO1**

C1: at (1.725, -1.303, -2.251)
O2: at (0.816, -1.133, -1.189)
C3: at (1.127, 0.010, -0.427)
C4: at (0.101, 0.164, 0.674)
O5: at (-1.196, 0.450, 0.126)
C6: at (-1.427, 1.737, -0.194)
C7: at (-2.822, 1.911, -0.712)
O8: at (-0.610, 2.614, -0.068)
C9: at (-0.055, -1.081, 1.489)
C10: at (0.792, -1.284, 2.661)
O11: at (-0.574, -0.889, 2.804)
H12: at (1.422, -2.188, -2.800)
H13: at (1.713, -0.439, -2.922)
H14: at (2.745, -1.441, -1.879)
H15: at (2.120, -0.093, 0.031)
H16: at (1.132, 0.908, -1.052)
H17: at (0.399, 0.989, 1.322)
H18: at (-3.532, 1.654, 0.071)
H19: at (-2.967, 2.940, -1.024)
H20: at (-2.990, 1.234, -1.546)
H21: at (-0.449, -1.943, 0.967)
H22: at (1.515, -0.524, 2.931)
H23: at (1.016, -2.291, 2.988)

C4 [C@@H]: H17, O5, C9 clockwise seen from C3

**CS(=O)(=O)CC(=O)OO[N+](=O)[O-]**

C1: at (-0.236, -2.561, -0.379)
S2: at (-1.324, -1.480, 0.487)
O3: at (-1.813, -2.153, 1.650)
O4: at (-2.224, -0.883, -0.451)
C5: at (-0.253, -0.170, 1.088)
C6: at (0.275, 0.659, -0.046)
O7: at (1.062, 0.325, -0.874)
O8: at (-0.303, 1.909, 0.025)
O9: at (0.096, 2.694, -1.071)
N10: at (1.447, 3.273, -0.775)
O11: at (1.787, 3.956, -1.682)
O12: at (1.939, 2.977, 0.264)
H13: at (0.266, -2.010, -1.167)
H14: at (0.471, -2.990, 0.325)
H15: at (-0.878, -3.337, -0.793)
H16: at (0.573, -0.618, 1.634)
H17: at (-0.883, 0.407, 1.763)

**O=Cc1ncccc1S**

O1: at (2.729, -1.075, -0.816)
C2: at (1.953, -1.090, 0.118)
C3: at (0.634, -0.418, 0.177)
N4: at (0.017, -0.644, 1.351)
C5: at (-1.178, -0.112, 1.559)
C6: at (-1.822, 0.678, 0.606)
C7: at (-1.194, 0.915, -0.598)
C8: at (0.070, 0.364, -0.842)
S9: at (0.800, 0.716, -2.393)
H10: at (2.181, -1.636, 1.046)
H11: at (-1.639, -0.319, 2.514)
H12: at (-2.798, 1.094, 0.811)
H13: at (-1.664, 1.523, -1.359)
H14: at (1.916, 0.003, -2.176)

**O=C[C@@H](/C=C/c1ccc(C(F)(F)F)cc1)B(O)O**

O1: at (-3.595, 3.488, 1.852)
C2: at (-2.995, 2.486, 1.525)
C3: at (-1.736, 2.508, 0.707)
C4: at (-1.182, 1.147, 0.442)
C5: at (0.125, 0.852, 0.447)
C6: at (0.731, -0.449, 0.144)
C7: at (-0.022, -1.591, -0.162)
C8: at (0.600, -2.795, -0.435)
C9: at (1.992, -2.882, -0.410)
C10: at (2.630, -4.206, -0.703)
F11: at (2.278, -4.664, -1.912)
F12: at (3.964, -4.146, -0.674)
F13: at (2.254, -5.139, 0.183)
C14: at (2.755, -1.766, -0.111)
C15: at (2.123, -0.558, 0.163)
B16: at (-1.949, 3.391, -0.634)
O17: at (-1.275, 3.089, -1.769)
O18: at (-2.757, 4.468, -0.633)
H19: at (-3.381, 1.494, 1.815)
H20: at (-1.013, 3.108, 1.275)
H21: at (-1.904, 0.378, 0.186)
H22: at (0.827, 1.640, 0.704)
H23: at (-1.101, -1.542, -0.183)
H24: at (0.010, -3.670, -0.667)
H25: at (3.832, -1.834, -0.092)
H26: at (2.718, 0.314, 0.398)
H27: at (-0.731, 2.305, -1.673)
H28: at (-3.197, 4.578, 0.219)

C3 [C@@H]: H20, C4, B16 clockwise seen from C2
C4=C5 E: C3 and C6 on opposite sides

**CO/C=C/C=C/C=C\C1CCC1**

C1: at (-2.085, -2.154, 4.320)
O2: at (-1.267, -1.162, 4.913)
C3: at (-0.511, -0.437, 4.064)
C4: at (-0.444, -0.544, 2.726)
C5: at (0.424, 0.313, 1.950)
C6: at (0.550, 0.250, 0.609)
C7: at (1.424, 1.119, -0.149)
C8: at (1.580, 1.072, -1.484)
C9: at (0.872, 0.108, -2.388)
C10: at (1.213, 0.310, -3.884)
C11: at (-0.048, 1.188, -4.020)
C12: at (-0.586, 0.538, -2.727)
H13: at (-2.616, -2.636, 5.134)
H14: at (-1.478, -2.888, 3.788)
H15: at (-2.798, -1.704, 3.628)
H16: at (0.080, 0.291, 4.603)
H17: at (-1.036, -1.274, 2.192)
H18: at (1.007, 1.050, 2.494)
H19: at (-0.034, -0.484, 0.064)
H20: at (1.982, 1.857, 0.417)
H21: at (2.255, 1.784, -1.947)
H22: at (0.980, -0.910, -2.011)
H23: at (2.178, 0.761, -4.113)
H24: at (1.114, -0.620, -4.442)
H25: at (0.182, 2.241, -3.864)
H26: at (-0.643, 1.087, -4.925)
H27: at (-1.211, -0.328, -2.946)
H28: at (-1.088, 1.174, -2.003)

C3=C4 E: O2 and C5 on opposite sides
C5=C6 E: C4 and C7 on opposite sides
C7=C8 Z: C6 and C9 on the same side

**N#Cc1ccc(/C=C/C=C\C(N)=O)cc1**

N1: at (-2.511, -2.135, 5.661)
C2: at (-1.905, -1.804, 4.730)
C3: at (-1.154, -1.393, 3.581)
C4: at (0.234, -1.515, 3.573)
C5: at (0.950, -1.110, 2.457)
C6: at (0.305, -0.580, 1.334)
C7: at (1.112, -0.167, 0.188)
C8: at (0.643, 0.353, -0.962)
C9: at (1.544, 0.728, -2.027)
C10: at (1.212, 1.261, -3.218)
C11: at (-0.169, 1.572, -3.664)
N12: at (-0.238, 2.066, -4.932)
O13: at (-1.170, 1.426, -2.982)
C14: at (-1.092, -0.464, 1.358)
C15: at (-1.815, -0.865, 2.466)
H16: at (0.741, -1.921, 4.436)
H17: at (2.028, -1.204, 2.452)
H18: at (2.184, -0.302, 0.299)
H19: at (-0.411, 0.515, -1.131)
H20: at (2.598, 0.554, -1.840)
H21: at (2.009, 1.486, -3.917)
H22: at (-1.148, 2.236, -5.318)
H23: at (0.563, 2.093, -5.533)
H24: at (-1.617, -0.057, 0.506)
H25: at (-2.892, -0.774, 2.479)

C7=C8 E: C6 and C9 on opposite sides
C9=C10 Z: C8 and C11 on the same side

**CC#CCO/C=C\C(F)F**

C1: at (-1.622, 2.754, 1.851)
C2: at (-0.751, 1.590, 1.744)
C3: at (-0.037, 0.622, 1.653)
C4: at (0.822, -0.551, 1.511)
O5: at (0.637, -1.215, 0.263)
C6: at (1.054, -0.505, -0.813)
C7: at (0.808, -0.896, -2.062)
C8: at (0.016, -2.105, -2.386)
F9: at (-1.018, -1.780, -3.216)
F10: at (0.779, -3.006, -3.072)
H11: at (-2.246, 2.843, 0.964)
H12: at (-1.038, 3.666, 1.951)
H13: at (-2.274, 2.667, 2.719)
H14: at (1.871, -0.269, 1.623)
H15: at (0.585, -1.295, 2.268)
H16: at (1.615, 0.397, -0.598)
H17: at (1.192, -0.315, -2.886)
H18: at (-0.393, -2.605, -1.513)

C6=C7 Z: O5 and C8 on the same side

**CP(C)c1ccc(C(N)=O)s1**

C1: at (-0.281, -0.650, 3.103)
P2: at (0.817, 0.574, 2.281)
C3: at (-0.286, 2.043, 2.351)
C4: at (0.607, 0.095, 0.543)
C5: at (1.642, -0.090, -0.345)
C6: at (1.204, -0.444, -1.644)
C7: at (-0.164, -0.524, -1.728)
C8: at (-1.038, -0.862, -2.874)
N9: at (-0.412, -0.988, -4.079)
O10: at (-2.233, -1.041, -2.733)
S11: at (-0.909, -0.175, -0.224)
H12: at (-1.286, -0.658, 2.681)
H13: at (-0.344, -0.401, 4.162)
H14: at (0.152, -1.644, 3.012)
H15: at (-0.346, 2.387, 3.384)
H16: at (0.143, 2.843, 1.750)
H17: at (-1.291, 1.825, 1.990)
H18: at (2.678, 0.024, -0.061)
H19: at (1.873, -0.654, -2.465)
H20: at (-1.015, -1.075, -4.879)
H21: at (0.492, -0.580, -4.223)